Conformers, calculated (isolated molecules, atoms numbered as in the SMILES, hydrogens last, ±0.1 kcal/mol):

**NCc1scnc1NO**

conformer: shape, relative energy (kcal/mol)
1: H10-N1-C2-C3 -55°; N1-C2-C3-S4 135°; N6-C7-N8-O9 146°; C7-N8-O9-H16 84°; hydrogen bond O9-H···N1 1.95 Å, 0.00
2: H10-N1-C2-C3 -63°; N1-C2-C3-S4 94°; N6-C7-N8-O9 -134°; C7-N8-O9-H16 -130°, 1.55
3: H10-N1-C2-C3 180°; N1-C2-C3-S4 -85°; N6-C7-N8-O9 133°; C7-N8-O9-H16 132°, 2.31

**NCc1snc(Cc2cnnc(N)c2Cl)c1C(F)F**

1: H20-N1-C2-C3 179°; N1-C2-C3-S4 126°; N5-C6-C7-C8 18°; C6-C7-C8-C9 -107°; N11-C12-N13-H27 17°, 0.00
2: H20-N1-C2-C3 180°; N1-C2-C3-S4 129°; N5-C6-C7-C8 -94°; C6-C7-C8-C9 44°; N11-C12-N13-H27 -157°, 0.12
3: H20-N1-C2-C3 -180°; N1-C2-C3-S4 129°; N5-C6-C7-C8 -96°; C6-C7-C8-C9 40°; N11-C12-N13-H27 -157°, 0.14
4: H20-N1-C2-C3 63°; N1-C2-C3-S4 -128°; N5-C6-C7-C8 93°; C6-C7-C8-C9 -47°; N11-C12-N13-H27 -17°, 0.23
5: H20-N1-C2-C3 63°; N1-C2-C3-S4 -129°; N5-C6-C7-C8 -64°; C6-C7-C8-C9 -83°; N11-C12-N13-H27 157°, 0.75